**Heats of reaction, calculated (isolated molecules, 298.15 K, machine-learned potential, ±3 kJ/mol)**

reaction                                                                                 type                                                ΔH (kJ/mol)  Gibbs energy of reaction (kJ/mol)
O=Cc1ccc(S)nc1 + hydrogen cyanide (C#N) ⇌ N#CC(O)c1ccc(S)nc1                             addition of hydrogen cyanide to the carbonyl group  -34          11
O=Cc1ccc(S)nc1 + nitric acid (O[N+](=O)[O-]) ⇌ O=Cc1cnc(S)c([N+](=O)[O-])c1 + water (O)  nitration of the aromatic ring with nitric acid     -94          -88